Calculated positions (Å) and forces (eV/Å, ±0.009), a distorted molecule. Atoms in the order of the SMILES, hydrogens last

## CC(=O)CCC(=O)C[SiH3]

Energy above the relaxed shape: 7.901 eV

atom,x (Å),y (Å),z (Å),Fx (eV/Å),Fy (eV/Å),Fz (eV/Å)
C1,-1.649,1.512,2.160,-1.443,8.585,3.367
C2,-0.726,1.028,1.344,3.975,-0.560,-9.202
O3,-0.589,1.362,0.132,-0.691,0.083,2.128
C4,0.134,0.017,1.811,16.204,15.919,-10.693
C5,1.087,-0.603,0.685,-1.934,3.567,-1.877
C6,0.138,-1.239,-0.299,-3.300,-3.960,-3.171
O7,-1.134,-1.658,-0.174,6.757,2.731,0.098
C8,0.879,-1.563,-1.800,-5.927,2.431,3.061
Si9,0.196,-0.090,-2.697,7.715,3.097,-3.064
H10,-2.136,2.433,1.650,0.736,-1.403,1.070
H11,-1.129,1.840,3.122,-1.306,-0.645,-0.847
H12,-2.343,0.826,2.228,-3.741,-3.467,1.324
H13,-0.243,-0.581,2.183,-11.009,-17.864,11.872
H14,0.870,0.608,2.419,-0.754,-0.874,0.415
H15,1.887,0.139,0.067,-2.745,-1.437,1.690
H16,1.754,-1.331,0.970,1.162,-1.974,1.369
H17,0.295,-2.248,-2.358,-0.313,-1.534,-0.003
H18,1.870,-1.644,-1.866,3.784,-0.369,0.103
H19,1.069,1.425,-2.450,-1.587,-2.342,0.139
H20,0.914,-0.162,-4.312,-1.421,-0.276,2.220
H21,-1.104,0.062,-2.767,-4.162,0.289,0.003